# Bond dissociation enthalpies (calculated, gas phase, 298.15 K, from a machine-learned potential, ±0.5 kcal/mol)

## O=C(CCO)C[N+](=O)[O-]

bond	radicals formed	bond dissociation enthalpy (kcal/mol)
C-N	[CH2]C(=O)CCO + O=[N+][O-]	51.0
C-C	O=[C]CCO + [CH2][N+](=O)[O-]	80.8
C-C	[CH2]C(=O)C[N+](=O)[O-] + [CH2]O	82.3
C-C	O=[C]C[N+](=O)[O-] + [CH2]CO	87.9
C-H	O=C([CH]CO)C[N+](=O)[O-] + [H]	93.5
C-O	[CH2]CC(=O)C[N+](=O)[O-] + [OH]	95.6
C-H	O=C(C[CH]O)C[N+](=O)[O-] + [H]	95.9
C-H	O=C([CH][N+](=O)[O-])CCO + [H]	96.1
O-H	[O]CCC(=O)C[N+](=O)[O-] + [H]	107.4

## C=CNC(C=C)Oc1ccccc1

bond	radicals formed	bond dissociation enthalpy (kcal/mol)
C-O	C=C[CH]NC=C + [O]c1ccccc1	49.4
C-N	C=C[NH] + C=C[CH]Oc1ccccc1	59.1
C-H	C=CN[C](C=C)Oc1ccccc1 + [H]	80.8
N-H	C=C[N]C(C=C)Oc1ccccc1 + [H]	87.2
C-C	C=CN[CH]Oc1ccccc1 + [CH]=C	96.6
C-N	[CH]=C + C=CC([NH])Oc1ccccc1	101.6
C-O	C=CNC([O])C=C + [c]1ccccc1	102.0
C-H	C=[C]NC(C=C)Oc1ccccc1 + [H]	107.9
C-H	C=[C]C(NC=C)Oc1ccccc1 + [H]	110.0
C-H	[CH]=CC(NC=C)Oc1ccccc1 + [H]	112.0
C-H	C=CNC(C=C)Oc1c[c]ccc1 + [H]	112.4
C-H	C=CNC(C=C)Oc1[c]cccc1 + [H]	112.4
C-H	[CH]=CNC(C=C)Oc1ccccc1 + [H]	113.4
C-H	C=CNC(C=C)Oc1cc[c]cc1 + [H]	113.6